Proton affinities of O=C1OC(Br)CC1C1CC1 (computed, gas phase, 298.15 K, from a machine-learned potential, ±0.02 eV):

ion formed: atom, proton affinity (eV)
[OH+]=C1OC(Br)CC1C1CC1: O, 8.591